# Isomers, computed (isolated molecules, 298.15 K)

## C8H13BO3 (±0.2 kcal/mol)

isomer: enthalpy above the lowest of these (kcal/mol)
O=C[C@@H](/C=C/B(O)O)C1CCC1: 1.6
O=C[C@@H](/C=C\B(O)O)C1CCC1: 0.0

## C7H13ClO (±0.4 kcal/mol)

C[C@@H]1OCCCC[C@H]1Cl: 12.0
CCOC1(Cl)CCCC1: 8.5
CC[C@@]1(Cl)CCCCO1: 2.4
CC[C@@H]1CC[C@@](O)(Cl)C1: 0.0

## C7H13NO (±0.19 kcal/mol)

CCC(=O)/C=C\CCN: 1.4
CCC(=O)/C=C/CCN: 0.0

## C14H15ClN2O5 (±0.3 kcal/mol)

NC(=O)[C@@H]1C[C@H](Cl)C[C@H]1NC(=O)Oc1ccc(C=O)cc1O: 3.6
NC(=O)[C@@H]1C[C@@H](Cl)C[C@@H]1NC(=O)Oc1ccc(C=O)cc1O: 1.1
NC(=O)[C@@H]1C[C@H](Cl)C[C@@H]1NC(=O)Oc1ccc(C=O)cc1O: 0.4
NC(=O)[C@@H]1C[C@@H](Cl)C[C@H]1NC(=O)Oc1ccc(C=O)cc1O: 0.0

## C11H12F3NO (±0.3 kcal/mol)

C/N=C(\CCO)c1ccc(C(F)(F)F)cc1: 2.1
C/N=C(/CCO)c1ccc(C(F)(F)F)cc1: 0.0

## C14H19ClN4O3S2 (±0.3 kcal/mol)

NS(=O)(=O)[C@@H]1[C@@H]2SCCC[C@@H]2CC[C@@H]1C(=O)Nc1ccnc(Cl)n1: 9.0
NS(=O)(=O)[C@@H]1[C@@H]2SCCC[C@H]2CC[C@@H]1C(=O)Nc1ccnc(Cl)n1: 7.1
NS(=O)(=O)[C@@H]1[C@H]2SCCC[C@H]2CC[C@@H]1C(=O)Nc1ccnc(Cl)n1: 2.7
NS(=O)(=O)[C@@H]1[C@H]2SCCC[C@@H]2CC[C@H]1C(=O)Nc1ccnc(Cl)n1: 0.0

## C8H9NOS (±0.5 kcal/mol)

C#CCCOC(=S)CCC#N: 65.7
C=CC/C(=N\O)c1cccs1: 62.1
C=C[C@@H](OC=N)c1cccs1: 40.3
CC(=O)c1csc(C2CC2)n1: 26.8
O=C(CS)Nc1ccccc1: 0.0

## C5H11N (±0.16 kcal/mol)

C/C=C\N(C)C: 3.5
C/C=C/N(C)C: 0.0